Calculated reaction energies (gas phase, 298.15 K, from a machine-learned potential, ±3 kJ/mol)

{"reaction": "c1ccc2cscc2c1 + O[N+](=O)[O-] (nitric acid) = O=[N+]([O-])c1scc2ccccc12 + O (water)", "type": "nitration of the aromatic ring with nitric acid", "reaction_enthalpy_kj_per_mol": -115}
{"reaction": "c1ccc2cscc2c1 + ClCl (chlorine) = Clc1cccc2cscc12 + Cl (hydrogen chloride)", "type": "chlorination of the aromatic ring", "reaction_enthalpy_kj_per_mol": -126}
{"reaction": "c1ccc2cscc2c1 + O[N+](=O)[O-] (nitric acid) = O=[N+]([O-])c1cccc2cscc12 + O (water)", "type": "nitration of the aromatic ring with nitric acid", "reaction_enthalpy_kj_per_mol": -126}
{"reaction": "c1ccc2cscc2c1 + ClCl (chlorine) = Clc1scc2ccccc12 + Cl (hydrogen chloride)", "type": "chlorination of the aromatic ring", "reaction_enthalpy_kj_per_mol": -107}